Electron affinities of radicals (calculated, gas phase, 298.15 K, ±0.5 kcal/mol)

radical	anion	electron affinity (kcal/mol)
N[CH]C(=O)C=CCC1CC1	N[CH-]C(=O)C=CCC1CC1	30.6
[NH]CC(=O)C=CCC1CC1	[NH-]CC(=O)C=CCC1CC1	32.2
N[CH]C(=O)C=CCc1ccccc1	N[CH-]C(=O)C=CCc1ccccc1	33.4
N[CH]C(=O)C=CCS	N[CH-]C(=O)C=CCS	34.5
[NH]CC(=O)C=CCc1ccccc1	[NH-]CC(=O)C=CCc1ccccc1	34.9
N[CH]C(=O)C=CCBr	N[CH-]C(=O)C=CCBr	37.9
[NH]CC(=O)C=CCCO	[NH-]CC(=O)C=CCCO	38.3
[NH]CC(=O)C=CCS	[NH-]CC(=O)C=CCS	38.5
[NH]CC(=O)C=CCC=O	[NH-]CC(=O)C=CCC=O	39.3
N[CH]C(=O)C=CCC=O	N[CH-]C(=O)C=CCC=O	39.6
[NH]CC(=O)C=CCBr	[NH-]CC(=O)C=CCBr	41.6
N[CH]C(=O)C=CC[N+](=O)[O-]	N[CH-]C(=O)C=CC[N+](=O)[O-]	42.3
N[CH]C(=O)C=CCCO	N[CH-]C(=O)C=CCCO	42.5
N[CH]C(=O)C=CCC(N)=O	N[CH-]C(=O)C=CCC(N)=O	44.2
[NH]CC(=O)C=CC[N+](=O)[O-]	[NH-]CC(=O)C=CC[N+](=O)[O-]	44.5
[NH]CC(=O)C=CCC(N)=O	[NH-]CC(=O)C=CCC(N)=O	46.7
NCC(=O)C=CCC[O]	NCC(=O)C=CCC[O-]	55.8
NC(=O)[CH]C=CC(=O)Cc1ccccc1	NC(=O)[CH-]C=CC(=O)Cc1ccccc1	58.3
NCC(=O)C=C[CH]C(N)=O	NCC(=O)C=C[CH-]C(N)=O	58.5
NCC(=O)C=CC[S]	NCC(=O)C=CC[S-]	60.8
NC(=O)[CH]C=CC(=O)CCl	NC(=O)[CH-]C=CC(=O)CCl	61.1
NC(=O)CC=CC(=O)[CH]c1ccccc1	NC(=O)CC=CC(=O)[CH-]c1ccccc1	63.0
NCC(=O)C=C[CH]C=O	NCC(=O)C=C[CH-]C=O	64.1
NC(=O)CC=CC(=O)[CH]Cl	NC(=O)CC=CC(=O)[CH-]Cl	66.0
NC(=O)[CH]C=CC(=O)C[N+](=O)[O-]	NC(=O)[CH-]C=CC(=O)C[N+](=O)[O-]	68.6
NCC=CC(=O)[CH]C(=O)O	NCC=CC(=O)[CH-]C(=O)O	75.0
[NH]C(=O)CC=CC(=O)CCl	[NH-]C(=O)CC=CC(=O)CCl	75.6
[NH]C(=O)CC=CC(=O)Cc1ccccc1	[NH-]C(=O)CC=CC(=O)Cc1ccccc1	75.8
[NH]C(=O)CC=CC(=O)CN	[NH-]C(=O)CC=CC(=O)CN	76.9
[NH]C(=O)CC=CC(=O)C[N+](=O)[O-]	[NH-]C(=O)CC=CC(=O)C[N+](=O)[O-]	83.6
NCC=CC(=O)CC([O])=O	NCC=CC(=O)CC(=O)[O-]	89.5